**Computed geometry (isolated molecules, Å, at the energy minimum)**

C#Cc1ccncc1CC, C9H9N

19
C#Cc1ccncc1CC
H 2.358 -1.565 -1.278
H 2.185 -0.041 -3.233
C -2.156 0.070 0.959
H -1.899 -0.988 0.999
H -0.628 2.275 -1.346
H -0.366 0.769 1.934
C -0.894 0.932 0.994
H 1.109 -2.711 2.804
N 0.770 1.187 -2.385
H -2.716 0.248 0.042
C 0.021 1.408 -1.304
C 0.023 0.622 -0.153
C 1.680 -0.725 -1.263
C 0.970 -1.342 1.001
H -1.166 1.987 0.952
C 0.888 -0.481 -0.140
C 1.583 0.128 -2.351
C 1.042 -2.068 1.962
H -2.803 0.296 1.805

Rotational constants (GHz): 1.909, 1.278, 0.817

c1cnc2cc(Nc3n[nH]c4c3ccc3ccccc34)ccc2c1, C20H14N4

38
c1cnc2cc(Nc3n[nH]c4c3ccc3ccccc34)ccc2c1
N 0.005 1.972 2.463
H 3.976 2.282 -0.145
H -2.680 -4.161 1.537
H -0.681 -3.260 0.488
H -3.374 0.047 4.057
C -1.166 0.049 2.404
N -1.055 1.281 2.953
C 0.620 0.553 -4.800
N 1.778 1.529 0.990
H -0.169 0.188 -5.447
C -0.101 -0.089 1.515
H 4.502 2.268 -2.546
C -3.216 -0.871 3.506
H 0.042 0.755 -0.977
C -4.093 -1.921 3.663
H -1.636 1.715 3.644
C 2.584 1.467 -3.141
C 3.241 1.946 -0.865
C -2.830 -3.242 2.089
C 1.319 1.033 -2.673
C 1.849 0.958 -5.364
H -4.591 -3.934 3.073
C 3.534 1.932 -2.198
N 0.345 0.580 -3.515
C -1.913 -2.185 1.906
C 1.026 1.071 -1.290
C 0.586 1.155 1.602
H 0.923 -1.422 0.130
C 1.972 1.508 -0.393
H 3.791 1.742 -4.911
C -2.120 -0.985 2.631
C -0.798 -2.320 1.012
H 2.239 2.287 1.468
C 2.832 1.418 -4.527
C -3.898 -3.115 2.948
C 0.092 -1.308 0.810
H 1.995 0.903 -6.433
H -4.934 -1.827 4.335

Rotational constants (GHz): 0.535, 0.126, 0.108

CC(=O)CNC(=O)[C@@H](N)c1ccc(Cl)cc1, C11H13ClN2O2

29
CC(=O)CNC(=O)[C@@H](N)c1ccc(Cl)cc1
C 4.626 1.513 0.155
H -0.721 -1.999 -1.171
C 2.068 1.501 0.213
H 1.061 0.399 -1.287
N 0.923 1.005 -0.491
C -3.174 -1.480 1.769
O 3.305 0.401 -1.493
H -3.853 -1.347 2.598
H -1.445 -3.937 0.196
C -1.898 -0.577 -0.077
C -1.448 0.630 -0.870
H 4.714 1.068 1.146
N -0.995 0.243 -2.202
H 2.089 1.141 1.246
H 2.046 2.592 0.278
C -1.416 -1.854 -0.356
H -1.696 -0.331 -2.651
H -2.266 1.356 -0.874
O -0.565 2.037 0.865
C -2.689 -2.746 1.468
C 3.339 1.070 -0.484
H 4.630 2.595 0.284
H -3.137 0.591 1.225
C -2.776 -0.402 0.992
H 5.465 1.206 -0.460
C -1.813 -2.945 0.411
Cl -3.186 -4.099 2.429
H -0.866 1.064 -2.778
C -0.322 1.307 -0.084

Rotational constants (GHz): 0.841, 0.199, 0.187